Conformers, computed (gas phase, atoms numbered as in the SMILES, hydrogens last, machine-learned potential, ±0.004 eV)

COc1nsc(SCO)c1NNC(F)F:

conformer: shape | energy above the lowest (eV)
1: C1-O2-C3-N4 0°; S5-C6-S7-C8 83°; C6-S7-C8-O9 87°; S7-C8-O9-H21 -67°; C6-C10-N11-N12 137° | 0.000
2: C1-O2-C3-N4 0°; S5-C6-S7-C8 72°; C6-S7-C8-O9 55°; S7-C8-O9-H21 49°; C6-C10-N11-N12 134° | 0.040
3: C1-O2-C3-N4 -1°; S5-C6-S7-C8 -109°; C6-S7-C8-O9 -92°; S7-C8-O9-H21 36°; C6-C10-N11-N12 15° | 0.048
4: C1-O2-C3-N4 0°; S5-C6-S7-C8 98°; C6-S7-C8-O9 -62°; S7-C8-O9-H21 -56°; C6-C10-N11-N12 52° | 0.058
5: C1-O2-C3-N4 -1°; S5-C6-S7-C8 81°; C6-S7-C8-O9 131°; S7-C8-O9-H21 -72°; C6-C10-N11-N12 -4° | 0.079

C[C@@H]1CC[C@H](C(C)(C)C)[C@@](C)(SC(=O)OC(=O)c2nnsn2)C1:

1: C4-C5-C6-C7 -51°; C5-C10-S12-C13 179°; C10-S12-C13-O14 0°; S12-C13-O15-C16 118°; C13-O15-C16-O17 -12° | 0.000
2: C4-C5-C6-C7 69°; C5-C10-S12-C13 179°; C10-S12-C13-O14 0°; S12-C13-O15-C16 124°; C13-O15-C16-O17 -12° | 0.002
3: C4-C5-C6-C7 -54°; C5-C10-S12-C13 58°; C10-S12-C13-O14 0°; S12-C13-O15-C16 158°; C13-O15-C16-O17 140° | 0.150
4: C4-C5-C6-C7 50°; C5-C10-S12-C13 -64°; C10-S12-C13-O14 2°; S12-C13-O15-C16 132°; C13-O15-C16-O17 -13° | 0.157
5: C4-C5-C6-C7 74°; C5-C10-S12-C13 57°; C10-S12-C13-O14 175°; S12-C13-O15-C16 169°; C13-O15-C16-O17 134°; C1 on C2 axial; C6 on C5 equatorial; C11 on C10 axial; S12 on C10 equatorial | 0.160

COc1cccnc1F:

1: C1-O2-C3-C4 0° | 0.000
2: C1-O2-C3-C4 -180° | 0.087

15
COc1cccnc1F conformer 1, 0.000 eV
C 2.3613 0.3888 -0.7062
O 1.6758 0.1514 0.5108
C 0.3394 -0.0088 0.4196
C -0.4197 0.0352 -0.7363
C -1.8026 -0.1519 -0.6410
C -2.3671 -0.3741 0.5959
N -1.6371 -0.4196 1.7260
C -0.3562 -0.2448 1.6190
F 0.3595 -0.2917 2.7392
H 2.2331 -0.4460 -1.3969
H 3.4082 0.4852 -0.4427
H 2.0151 1.3101 -1.1772
H 0.0409 0.2112 -1.6960
H -2.4198 -0.1232 -1.5263
H -3.4308 -0.5218 0.7124

15
COc1cccnc1F conformer 2, 0.087 eV
C 1.1705 1.8689 -1.3965
O 1.3464 0.5758 -0.8233
C 0.3454 -0.0143 -0.1323
C 0.6219 -1.2710 0.3944
C -0.3462 -1.9514 1.1181
C -1.5803 -1.3503 1.3012
N -1.8642 -0.1437 0.8021
C -0.9412 0.4803 0.1228
F -1.2950 1.6850 -0.3493
H 2.1190 2.0923 -1.8728
H 0.3766 1.8669 -2.1390
H 0.9569 2.6133 -0.6337
H 1.6028 -1.6889 0.2197
H -0.1432 -2.9277 1.5311
H -2.3694 -1.8351 1.8575